Computed acidities (gas phase, 298.15 K, ±0.02 eV)

C#CCC=CC(=O)CF

ion formed: atom | deprotonation enthalpy (eV)
- C#CCC=CC(=O)[CH-]F: C | 15.453
- [C-]#CCC=CC(=O)CF: C | 16.057

C#CCC=CC(=O)CN(C)C

- C#CCC=CC(=O)[CH-]N(C)C: C | 15.542
- [C-]#CCC=CC(=O)CN(C)C: C | 16.171

C#CCC=CC(=O)COC(C)=O

- C#CCC=CC(=O)[CH-]OC(C)=O: C | 15.293
- C#CCC=CC(=O)COC([CH2-])=O: C | 15.693
- [C-]#CCC=CC(=O)COC(C)=O: C | 15.887

C#CCC=CC(=O)CS

- C#CCC=CC(=O)C[S-]: S | 14.818
- C#CCC=CC(=O)[CH-]S: C | 15.084
- [C-]#CCC=CC(=O)CS: C | 16.004